# Bond dissociation enthalpy by substituent (computed, isolated molecules, 298.15 K, from a machine-learned potential, ±0.5 kcal/mol)

| substituent | molecule | product | bond dissociation enthalpy (kcal/mol) |
| --- | --- | --- | --- |
| aminomethyl | CC(=O)CCCCCCN | [CH2]CC(C)=O + [CH2]CCCN | 88.9 |
| isopropyl | CC(=O)CCCCCC(C)C | [CH2]CC(C)=O + [CH2]CCC(C)C | 88.9 |
| cyclopropyl | CC(=O)CCCCCC1CC1 | [CH2]CC(C)=O + [CH2]CCC1CC1 | 88.9 |
| methoxy | COCCCCCC(C)=O | [CH2]CCOC + [CH2]CC(C)=O | 88.9 |
| methyl | CCCCCCC(C)=O | [CH2]CCC + [CH2]CC(C)=O | 88.9 |
| hydroxymethyl | CC(=O)CCCCCCO | [CH2]CC(C)=O + [CH2]CCCO | 89.0 |
| formyl | CC(=O)CCCCCC=O | [CH2]CC(C)=O + [CH2]CCC=O | 89.0 |
| tert-butyl | CC(=O)CCCCCC(C)(C)C | [CH2]CC(C)=O + [CH2]CCC(C)(C)C | 89.2 |
| vinyl | C=CCCCCCC(C)=O | [CH2]CCC=C + [CH2]CC(C)=O | 89.2 |
| methylthio | CSCCCCCC(C)=O | [CH2]CCSC + [CH2]CC(C)=O | 89.2 |
| phenyl | CC(=O)CCCCCc1ccccc1 | [CH2]CC(C)=O + [CH2]CCc1ccccc1 | 89.2 |
| acetoxy | CC(=O)CCCCCOC(C)=O | [CH2]CC(C)=O + [CH2]CCOC(C)=O | 89.3 |
| fluoro | CC(=O)CCCCCF | [CH2]CC(C)=O + [CH2]CCF | 89.5 |
| cyano | CC(=O)CCCCCC#N | [CH2]CC(C)=O + [CH2]CCC#N | 89.7 |
| methoxycarbonyl | COC(=O)CCCCCC(C)=O | [CH2]CCC(=O)OC + [CH2]CC(C)=O | 89.7 |
| chloro | CC(=O)CCCCCCl | [CH2]CC(C)=O + [CH2]CCCl | 89.7 |
| hydroxy | CC(=O)CCCCCO | [CH2]CC(C)=O + [CH2]CCO | 90.6 |
| methylsulfonyl | CC(=O)CCCCCS(C)(=O)=O | [CH2]CC(C)=O + [CH2]CCS(C)(=O)=O | 90.7 |
| acetamido | CC(=O)CCCCCNC(C)=O | [CH2]CC(C)=O + [CH2]CCNC(C)=O | 91.0 |
| carbamoyl | CC(=O)CCCCCC(N)=O | [CH2]CC(C)=O + [CH2]CCC(N)=O | 91.9 |

| substituent | molecule | product | bond dissociation enthalpy (kcal/mol) |
| --- | --- | --- | --- |
| tert-butyl | CC(C)(C)CSCO | CC(C)(C)C[S] + [CH2]O | 71.4 |
| H | CSCO | C[S] + [CH2]O | 71.5 |
| isopropyl | CC(C)CSCO | CC(C)C[S] + [CH2]O | 72.0 |
| fluoro | OCSCF | [CH2]O + FC[S] | 72.3 |
| cyclopropyl | OCSCC1CC1 | [CH2]O + [S]CC1CC1 | 72.8 |
| dihydroxyboryl | OCSCB(O)O | [CH2]O + OB(O)C[S] | 72.9 |
| hydroxy | OCSCO | [CH2]O + OC[S] | 73.2 |
| amino | NCSCO | NC[S] + [CH2]O | 73.4 |
| methoxy | COCSCO | COC[S] + [CH2]O | 73.4 |
| formyl | O=CCSCO | O=CC[S] + [CH2]O | 73.4 |
| hydroxymethyl | OCCSCO | OCC[S] + [CH2]O | 73.5 |
| chloro | OCSCCl | [CH2]O + [S]CCl | 73.7 |
| ethynyl | C#CCSCO | C#CC[S] + [CH2]O | 73.9 |
| vinyl | C=CCSCO | C=CC[S] + [CH2]O | 73.9 |
| bromo | OCSCBr | [CH2]O + [S]CBr | 73.9 |
| carboxy | O=C(O)CSCO | O=C(O)C[S] + [CH2]O | 74.1 |
| acetoxy | CC(=O)OCSCO | CC(=O)OC[S] + [CH2]O | 74.2 |
| phenyl | OCSCc1ccccc1 | [CH2]O + [S]Cc1ccccc1 | 74.3 |
| cyano | N#CCSCO | N#CC[S] + [CH2]O | 74.5 |
| acetamido | CC(=O)NCSCO | CC(=O)NC[S] + [CH2]O | 76.5 |

| substituent | molecule | product | bond dissociation enthalpy (kcal/mol) |
| --- | --- | --- | --- |
| methoxymethyl | COCCC(C(=O)O)C(F)(F)F | COCCC(C([O])=O)C(F)(F)F + [H] | 110.5 |
| H | CC(C(=O)O)C(F)(F)F | CC(C([O])=O)C(F)(F)F + [H] | 110.7 |
| 4-aminophenyl | Nc1ccc(CC(C(=O)O)C(F)(F)F)cc1 | Nc1ccc(CC(C([O])=O)C(F)(F)F)cc1 + [H] | 110.7 |
| 2-thienyl | O=C(O)C(Cc1cccs1)C(F)(F)F | [O]C(=O)C(Cc1cccs1)C(F)(F)F + [H] | 111.1 |
| hydroxymethyl | O=C(O)C(CCO)C(F)(F)F | [O]C(=O)C(CCO)C(F)(F)F + [H] | 111.2 |
| chloromethyl | O=C(O)C(CCCl)C(F)(F)F | [O]C(=O)C(CCCl)C(F)(F)F + [H] | 111.2 |
| 4-cyanophenyl | N#Cc1ccc(CC(C(=O)O)C(F)(F)F)cc1 | N#Cc1ccc(CC(C([O])=O)C(F)(F)F)cc1 + [H] | 111.5 |